# Calculated conformers (isolated molecules, atoms numbered as in the SMILES, hydrogens last, from a machine-learned potential, ±0.004 eV)

## S=C(CS)c1ccco1

| conformer | shape | ΔE (eV) |
| --- | --- | --- |
| 1 | S1-C2-C3-S4 98°; C2-C3-S4-H12 -65°; S1-C2-C5-C6 -4° | 0.000 |
| 2 | S1-C2-C3-S4 103°; C2-C3-S4-H12 73°; S1-C2-C5-C6 -4° | 0.027 |
| 3 | S1-C2-C3-S4 98°; C2-C3-S4-H12 -61°; S1-C2-C5-C6 -179° | 0.057 |
| 4 | S1-C2-C3-S4 97°; C2-C3-S4-H12 62°; S1-C2-C5-C6 176° | 0.097 |

## C1CC[C@@H]2CNCN[C@@H]2CNC1

| conformer | shape | ΔE (eV) |
| --- | --- | --- |
| 1 | C3 on C4 axial; C10 on C9 equatorial | 0.000 |
| 2 | C3 on C4 equatorial; C10 on C9 axial | 0.001 |
| 3 | C3 on C4 axial; C10 on C9 equatorial | 0.095 |
| 4 | differs in other angles | 0.194 |
| 5 | differs in other angles | 0.218 |

## CC(C)(C)C/C=C/c1cccc(C(F)(F)F)c1

| conformer | shape | ΔE (eV) |
| --- | --- | --- |
| 1 | C1-C2-C5-C6 -180°; C2-C5-C6-C7 -114°; C6-C7-C8-C9 178°; C11-C12-C13-F14 150° | 0.000 |
| 2 | C1-C2-C5-C6 -62°; C2-C5-C6-C7 112°; C6-C7-C8-C9 7°; C11-C12-C13-F14 38° | 0.003 |
| 3 | C1-C2-C5-C6 56°; C2-C5-C6-C7 112°; C6-C7-C8-C9 -15°; C11-C12-C13-F14 -159° | 0.003 |
| 4 | C1-C2-C5-C6 61°; C2-C5-C6-C7 114°; C6-C7-C8-C9 -2°; C11-C12-C13-F14 161° | 0.004 |

## CC(C)(C)C/C=C\c1cccc(C(F)(F)F)c1

| conformer | shape | ΔE (eV) |
| --- | --- | --- |
| 1 | C1-C2-C5-C6 65°; C2-C5-C6-C7 -124°; C6-C7-C8-C9 -135°; C11-C12-C13-F14 -14° | 0.000 |
| 2 | C1-C2-C5-C6 57°; C2-C5-C6-C7 108°; C6-C7-C8-C9 -129°; C11-C12-C13-F14 141° | 0.001 |
| 3 | C1-C2-C5-C6 57°; C2-C5-C6-C7 108°; C6-C7-C8-C9 -130°; C11-C12-C13-F14 -23° | 0.001 |
| 4 | C1-C2-C5-C6 -59°; C2-C5-C6-C7 -109°; C6-C7-C8-C9 130°; C11-C12-C13-F14 -167° | 0.004 |
| 5 | C1-C2-C5-C6 -66°; C2-C5-C6-C7 125°; C6-C7-C8-C9 -49°; C11-C12-C13-F14 172° | 0.020 |